Conformers, computed (isolated molecules, atoms numbered as in the SMILES, hydrogens last, from a machine-learned potential, ±0.004 eV)

CC(=O)OC/C=N\CC(=O)O

conformer: shape | ΔE (eV)
- 1: C1-C2-O4-C5 178°; C2-O4-C5-C6 -80°; O4-C5-C6-N7 127°; C6-N7-C8-C9 72°; N7-C8-C9-O10 -28° | 0.000
- 2: C1-C2-O4-C5 180°; C2-O4-C5-C6 -76°; O4-C5-C6-N7 130°; C6-N7-C8-C9 -178°; N7-C8-C9-O10 -178°; hydrogen bond O11-H···N7 1.92 Å | 0.004
- 3: C1-C2-O4-C5 178°; C2-O4-C5-C6 67°; O4-C5-C6-N7 56°; C6-N7-C8-C9 158°; N7-C8-C9-O10 -172°; hydrogen bond O11-H···N7 1.93 Å | 0.030

CC(=O)OC/C=N\CC(C)(C)C

- 1: C1-C2-O4-C5 -179°; C2-O4-C5-C6 75°; O4-C5-C6-N7 -173°; C6-N7-C8-C9 114°; N7-C8-C9-C10 56° | 0.000
- 2: C1-C2-O4-C5 179°; C2-O4-C5-C6 -78°; O4-C5-C6-N7 143°; C6-N7-C8-C9 -175°; N7-C8-C9-C10 60° | 0.008
- 3: C1-C2-O4-C5 -180°; C2-O4-C5-C6 69°; O4-C5-C6-N7 69°; C6-N7-C8-C9 -129°; N7-C8-C9-C10 -58° | 0.014
- 4: C1-C2-O4-C5 -178°; C2-O4-C5-C6 68°; O4-C5-C6-N7 58°; C6-N7-C8-C9 147°; N7-C8-C9-C10 60° | 0.028